# Heats of reaction (calculated, gas phase, 298.15 K, from a machine-learned potential, ±2 kJ/mol)

reaction	heat of reaction (kJ/mol)
CC(C#N)CC1CO1 + methane, C -> hydrogen cyanide, C#N + CC(C)CC1CO1	41.4
CC(C#N)CC1CO1 + water, O -> CC(C#N)CC(O)CO	-96.2
FC1CNCNC1 + chlorine, ClCl -> FC1CNCNC1Cl + hydrogen chloride, Cl	-128.7
FC1CNCNC1 + chlorine, ClCl -> FC1(Cl)CNCNC1 + hydrogen chloride, Cl	-140.1
CCC1CCN(C(=O)O)CC1 + methane, C -> ethane, CC + CC1CCN(C(=O)O)CC1	9.0
CCC1CCN(C(=O)O)CC1 + chlorine, ClCl -> CCC1(Cl)CCN(C(=O)O)CC1 + hydrogen chloride, Cl	-141.1